# Enthalpies of homolysis of CC(C)CSCCl, computed (isolated molecules, 298.15 K, from a machine-learned potential, ±0.019 eV)

bond	radicals formed	enthalpy of homolysis (eV)
C-S	CC(C)C[S] + [CH2]Cl	3.090
C-Cl	[CH2]SCC(C)C + [Cl]	3.289
C-S	[CH2]C(C)C + [S]CCl	3.290
C-C	C[CH]C + [CH2]SCCl	3.567
C-C	[CH3] + C[CH]CSCCl	3.766
C-H	CC(C)CS[CH]Cl + [H]	3.979
C-H	CC(C)[CH]SCCl + [H]	4.098
C-H	C[C](C)CSCCl + [H]	4.120
C-H	[CH2]C(C)CSCCl + [H]	4.412